**Conformers of NC(=O)[C@H]1C[C@H]1C(=O)Cc1oc(C#CC2CCC2)cc1Cl, computed (isolated molecules, atoms numbered as in the SMILES, hydrogens last, machine-learned potential, ±0.1 kcal/mol)**

| conformer | shape | ΔE (kcal/mol) |
| --- | --- | --- |
| 1 | H22-N1-C2-O3 11°; N1-C2-C4-C5 -24°; C5-C6-C7-O8 -3°; C6-C7-C9-C10 -77°; C7-C9-C10-O11 -79°; hydrogen bond N1-H···O8 2.07 Å | 0.00 |
| 2 | H22-N1-C2-O3 162°; N1-C2-C4-C5 -24°; C5-C6-C7-O8 5°; C6-C7-C9-C10 -53°; C7-C9-C10-O11 -59°; hydrogen bond N1-H···O8 2.01 Å | 0.41 |
| 3 | H22-N1-C2-O3 163°; N1-C2-C4-C5 -21°; C5-C6-C7-O8 -1°; C6-C7-C9-C10 -66°; C7-C9-C10-O11 84°; hydrogen bond N1-H···O8 2.06 Å | 0.81 |
| 4 | H22-N1-C2-O3 11°; N1-C2-C4-C5 -23°; C5-C6-C7-O8 11°; C6-C7-C9-C10 -176°; C7-C9-C10-O11 -88°; hydrogen bond N1-H···O8 1.97 Å | 1.10 |